# Reaction energies (calculated, isolated molecules, 298.15 K, from a machine-learned potential, ±0.6 kcal/mol)

reaction                                                                     ΔH (kcal/mol)  ΔG (kcal/mol)  log10 K
COc1cnc(NO)s1 + chlorine (ClCl) -> ONc1ncc(OCCl)s1 + hydrogen chloride (Cl)  -29.1          -28.3          20.7